## Isomers of C10H10O2 (computed, isolated molecules, 298.15 K, machine-learned potential, ±0.2 kcal/mol)

| isomer | relative enthalpy (kcal/mol) |
| --- | --- |
| C(=C\[C@@H]1CO1)/Oc1ccccc1 | 0.7 |
| C(=C/[C@@H]1CO1)/Oc1ccccc1 | 0.0 |